Heats of reaction, calculated (gas phase, 298.15 K, machine-learned potential, ±0.03 eV):

reaction,ΔH (eV),Gibbs energy of reaction (eV)
COP(=O)(O)OCS(C)(=O)=O + ClCl ⇌ CS(=O)(=O)COP(=O)(O)OCCl + Cl,-1.245,-1.190
COP(=O)(O)OCSC + ClCl ⇌ COP(=O)(O)OCSCCl + Cl,-1.109,-1.074
COP(=O)(O)OC[N+](=O)[O-] + O ⇌ CO + O=[N+]([O-])COP(=O)(O)O,0.139,0.103
COP(=O)(O)OC[Si](C)(C)C + O ⇌ CO + C[Si](C)(C)COP(=O)(O)O,0.134,0.077